Conformers of CC(=O)[C@@H](N[C@@H]1c2[nH]cnc2CC[C@@H]1C(F)F)C1CCCCCC1, computed (isolated molecules, atoms numbered as in the SMILES, hydrogens last, ±0.1 kcal/mol)

{"conformer": "1", "shape": "C1-C2-C4-N5 172°; C2-C4-N5-C6 -80°; C4-N5-C6-C7 9°; C13-C14-C15-F16 -178°; C2-C4-C18-C19 -69°", "energy_above_the_lowest_kcal_per_mol": 0.00}
{"conformer": "2", "shape": "C1-C2-C4-N5 143°; C2-C4-N5-C6 -76°; C4-N5-C6-C7 25°; C13-C14-C15-F16 61°; C2-C4-C18-C19 -68°", "energy_above_the_lowest_kcal_per_mol": 1.21}
{"conformer": "3", "shape": "C1-C2-C4-N5 135°; C2-C4-N5-C6 165°; C4-N5-C6-C7 -141°; C13-C14-C15-F16 64°; C2-C4-C18-C19 -64°", "energy_above_the_lowest_kcal_per_mol": 3.82}
{"conformer": "4", "shape": "C1-C2-C4-N5 152°; C2-C4-N5-C6 -110°; C4-N5-C6-C7 -130°; C13-C14-C15-F16 68°; C2-C4-C18-C19 167°", "energy_above_the_lowest_kcal_per_mol": 5.04}
{"conformer": "5", "shape": "C1-C2-C4-N5 -71°; C2-C4-N5-C6 -133°; C4-N5-C6-C7 -147°; C13-C14-C15-F16 62°; C2-C4-C18-C19 55°", "energy_above_the_lowest_kcal_per_mol": 5.51}